Reaction thermochemistry, computed (isolated molecules, 298.15 K, ±0.7 kcal/mol)

| reaction | type | reaction enthalpy (kcal/mol) | ΔG (kcal/mol) |
| --- | --- | --- | --- |
| CSC(C)C[N+](=O)[O-] + methane (C) → CCSC + CC[N+](=O)[O-] | exchange of groups with methane | 4.2 | 1.8 |
| CN(C)C1CC(=O)OC1=O + chlorine (ClCl) → CN(C)C1(Cl)CC(=O)OC1=O + hydrogen chloride (Cl) | chlorination of a saturated carbon | -31.3 | -30.7 |
| CSC1CCCC(S(C)(=O)=O)N1 + chlorine (ClCl) → CSC1NC(S(C)(=O)=O)CCC1Cl + hydrogen chloride (Cl) | chlorination of a saturated carbon | -31.1 | -30.3 |
| C=CC=CC(C=O)CC(C)=O + 1,3-butadiene (C=CC=C) → CC(=O)CC(C=O)C=CC1CC=CCC1 | Diels-Alder reaction with 1,3-butadiene | -36.0 | -21.2 |
| c1ccc(CCOCC2CC2)cc1 + hydrogen ([H][H]) → CCCCOCCc1ccccc1 | opening of the three-membered ring with hydrogen | -36.3 | -28.2 |
| CC(C)(C)CNC(=O)CC(F)F + methane (C) → CC(=O)NCC(C)(C)C + CC(F)F | exchange of groups with methane | 1.5 | -1.8 |